# Conformers (computed, gas phase, atoms numbered as in the SMILES, hydrogens last, from a machine-learned potential, ±0.1 kcal/mol)

## CN(c1ccccc1)c1cnc2ocnc2c1

conformer	shape	energy above the lowest (kcal/mol)
1	C1-N2-C3-C4 174°; C1-N2-C9-C10 -71°	0.00
2	C1-N2-C3-C4 -111°; C1-N2-C9-C10 -172°	0.15
3	C1-N2-C3-C4 -69°; C1-N2-C9-C10 -4°	0.51

## C#C/C=C/C=C/c1cccs1

conformer	shape	energy above the lowest (kcal/mol)
1	C3-C4-C5-C6 180°; C5-C6-C7-C8 180°	0.00
2	C3-C4-C5-C6 -180°; C5-C6-C7-C8 -1°	1.09
3	C3-C4-C5-C6 -27°; C5-C6-C7-C8 176°	3.40
4	C3-C4-C5-C6 27°; C5-C6-C7-C8 10°	4.50

## C#C/C=C/C=C\c1cccs1

conformer	shape	energy above the lowest (kcal/mol)
1	C3-C4-C5-C6 -174°; C5-C6-C7-C8 34°	0.00
2	C3-C4-C5-C6 -54°; C5-C6-C7-C8 -179°	3.90
3	C3-C4-C5-C6 -40°; C5-C6-C7-C8 -30°	4.71

## C#C/C=C\C=C\c1cccs1

conformer	shape	energy above the lowest (kcal/mol)
1	C3-C4-C5-C6 -180°; C5-C6-C7-C8 -179°	0.00
2	C3-C4-C5-C6 -180°; C5-C6-C7-C8 -1°	0.98
3	C3-C4-C5-C6 -1°; C5-C6-C7-C8 180°	3.44
4	C3-C4-C5-C6 -10°; C5-C6-C7-C8 -5°	4.61

## CC(=O)N/C=C\C(=O)Cc1ccc(N)cc1

conformer	shape	energy above the lowest (kcal/mol)
1	C1-C2-N4-C5 179°; C2-N4-C5-C6 -180°; C5-C6-C7-O8 0°; C6-C7-C9-C10 -66°; C7-C9-C10-C11 113°; hydrogen bond N4-H···O8 1.91 Å	0.00
2	C1-C2-N4-C5 177°; C2-N4-C5-C6 -180°; C5-C6-C7-O8 -1°; C6-C7-C9-C10 62°; C7-C9-C10-C11 63°; hydrogen bond N4-H···O8 1.91 Å	0.06
3	C1-C2-N4-C5 178°; C2-N4-C5-C6 179°; C5-C6-C7-O8 0°; C6-C7-C9-C10 60°; C7-C9-C10-C11 62°; hydrogen bond N4-H···O8 1.91 Å	0.07
4	C1-C2-N4-C5 -179°; C2-N4-C5-C6 -179°; C5-C6-C7-O8 1°; C6-C7-C9-C10 -68°; C7-C9-C10-C11 116°; hydrogen bond N4-H···O8 1.91 Å	0.09
5	C1-C2-N4-C5 179°; C2-N4-C5-C6 179°; C5-C6-C7-O8 1°; C6-C7-C9-C10 174°; C7-C9-C10-C11 -105°; hydrogen bond N4-H···O8 1.91 Å	1.25

## CS[C@H](O)/C=C/C(=O)C(F)F

conformer	shape	energy above the lowest (kcal/mol)
1	C1-S2-C3-O4 65°; S2-C3-O4-H16 49°; S2-C3-C5-C6 116°; C5-C6-C7-O8 0°; C6-C7-C9-F10 -60°	0.00
2	C1-S2-C3-O4 66°; S2-C3-O4-H16 48°; S2-C3-C5-C6 117°; C5-C6-C7-O8 -180°; C6-C7-C9-F10 59°	0.17
3	C1-S2-C3-O4 -65°; S2-C3-O4-H16 -50°; S2-C3-C5-C6 127°; C5-C6-C7-O8 2°; C6-C7-C9-F10 -57°	1.16
4	C1-S2-C3-O4 -66°; S2-C3-O4-H16 -48°; S2-C3-C5-C6 124°; C5-C6-C7-O8 179°; C6-C7-C9-F10 -58°	1.39
5	C1-S2-C3-O4 66°; S2-C3-O4-H16 47°; S2-C3-C5-C6 117°; C5-C6-C7-O8 -178°; C6-C7-C9-F10 179°	2.18